Bond dissociation enthalpies of OC1C=C(C2CC2)C1, computed (isolated molecules, 298.15 K, machine-learned potential, ±0.5 kcal/mol):

| bond | radicals formed | bond dissociation enthalpy (kcal/mol) |
| --- | --- | --- |
| C-O | [OH] + [CH]1C=C(C2CC2)C1 | 86.4 |
| C-C | OC1C=[C]C1 + [CH]1CC1 | 113.4 |
| O-H | [O]C1C=C(C2CC2)C1 + [H] | 104.1 |
| C-H | O[C]1C=C(C2CC2)C1 + [H] | 88.8 |
| C-H | OC1[C]=C(C2CC2)C1 + [H] | 111.7 |
| C-H | OC1C=C([C]2CC2)C1 + [H] | 95.3 |
| C-H | OC1C=C(C2[CH]C2)C1 + [H] | 108.5 |
| C-H | OC1[CH]C(C2CC2)=C1 + [H] | 90.1 |